Conformers (calculated, isolated molecules, atoms numbered as in the SMILES, hydrogens last, ±0.1 kcal/mol)

CCc1onnc1[Si@@](C)(CO)CC(F)(F)F

conformer,shape,relative energy (kcal/mol)
1,C1-C2-C3-O4 -61°; N6-C7-Si8-C9 -142°; C7-Si8-C10-O11 59°; Si8-C10-O11-H27 -63°; C7-Si8-C12-C13 47°; hydrogen bond O11-H···N6 2.14 Å,0.00
2,C1-C2-C3-O4 -53°; N6-C7-Si8-C9 -136°; C7-Si8-C10-O11 59°; Si8-C10-O11-H27 -65°; C7-Si8-C12-C13 62°; hydrogen bond O11-H···N6 2.15 Å,0.01
3,C1-C2-C3-O4 65°; N6-C7-Si8-C9 124°; C7-Si8-C10-O11 -59°; Si8-C10-O11-H27 -175°; C7-Si8-C12-C13 -167°,1.02
4,C1-C2-C3-O4 -54°; N6-C7-Si8-C9 -127°; C7-Si8-C10-O11 -53°; Si8-C10-O11-H27 69°; C7-Si8-C12-C13 59°; hydrogen bond O11-H···N6 2.22 Å,1.10
5,C1-C2-C3-O4 74°; N6-C7-Si8-C9 -6°; C7-Si8-C10-O11 62°; Si8-C10-O11-H27 176°; C7-Si8-C12-C13 175°,1.38

COCC[C@@H](O)[C@@H](O)Oc1ccccc1

conformer,shape,relative energy (kcal/mol)
1,C1-O2-C3-C4 -175°; O2-C3-C4-C5 54°; C3-C4-C5-O6 -61°; C4-C5-O6-H24 41°; C4-C5-C7-O8 178°; hydrogen bond O6-H···O2 1.90 Å; hydrogen bond O8-H···O6 2.16 Å,0.00
2,C1-O2-C3-C4 -177°; O2-C3-C4-C5 66°; C3-C4-C5-O6 67°; C4-C5-O6-H24 61°; C4-C5-C7-O8 179°; hydrogen bond O8-H···O6 2.23 Å,0.40
3,C1-O2-C3-C4 75°; O2-C3-C4-C5 67°; C3-C4-C5-O6 173°; C4-C5-O6-H24 62°; C4-C5-C7-O8 -179°; hydrogen bond O8-H···O6 2.20 Å,0.87
4,C1-O2-C3-C4 177°; O2-C3-C4-C5 69°; C3-C4-C5-O6 168°; C4-C5-O6-H24 63°; C4-C5-C7-O8 180°; hydrogen bond O8-H···O6 2.22 Å,1.11
5,C1-O2-C3-C4 -175°; O2-C3-C4-C5 -43°; C3-C4-C5-O6 180°; C4-C5-O6-H24 175°; C4-C5-C7-O8 63°; hydrogen bond O8-H···O2 2.03 Å,1.62

CC(=O)O[C@@H](C#N)Cc1cccs1

conformer,shape,relative energy (kcal/mol)
1,C1-C2-O4-C5 178°; C2-O4-C5-C6 93°; O4-C5-C8-C9 69°; C5-C8-C9-C10 108°,0.00
2,C1-C2-O4-C5 177°; C2-O4-C5-C6 159°; O4-C5-C8-C9 -54°; C5-C8-C9-C10 -84°,0.03
3,C1-C2-O4-C5 176°; C2-O4-C5-C6 103°; O4-C5-C8-C9 68°; C5-C8-C9-C10 104°,0.05
4,C1-C2-O4-C5 -179°; C2-O4-C5-C6 154°; O4-C5-C8-C9 177°; C5-C8-C9-C10 91°,0.10
5,C1-C2-O4-C5 -178°; C2-O4-C5-C6 77°; O4-C5-C8-C9 175°; C5-C8-C9-C10 88°,0.38

FC(F)(F)c1ccc(/C=C(/C2CC2)[C@@H]2CO2)cc1

conformer,shape,relative energy (kcal/mol)
1,F1-C2-C5-C6 142°; C7-C8-C9-C10 143°; C9-C10-C11-C12 -31°; C9-C10-C14-C15 178°,0.00
2,F1-C2-C5-C6 33°; C7-C8-C9-C10 137°; C9-C10-C11-C12 93°; C9-C10-C14-C15 -170°,0.47
3,F1-C2-C5-C6 32°; C7-C8-C9-C10 -36°; C9-C10-C11-C12 -22°; C9-C10-C14-C15 -54°,0.74
4,F1-C2-C5-C6 159°; C7-C8-C9-C10 -37°; C9-C10-C11-C12 98°; C9-C10-C14-C15 -52°,1.79
5,F1-C2-C5-C6 -19°; C7-C8-C9-C10 38°; C9-C10-C11-C12 -25°; C9-C10-C14-C15 95°,2.86

FC(F)(F)c1ccc(/C=C(\C2CC2)[C@@H]2CO2)cc1

conformer,shape,relative energy (kcal/mol)
1,F1-C2-C5-C6 -49°; C7-C8-C9-C10 -146°; C9-C10-C11-C12 113°; C9-C10-C14-C15 72°,0.00
2,F1-C2-C5-C6 117°; C7-C8-C9-C10 140°; C9-C10-C11-C12 -161°; C9-C10-C14-C15 70°,0.04
3,F1-C2-C5-C6 135°; C7-C8-C9-C10 146°; C9-C10-C11-C12 -47°; C9-C10-C14-C15 69°,0.15
4,F1-C2-C5-C6 37°; C7-C8-C9-C10 -37°; C9-C10-C11-C12 -171°; C9-C10-C14-C15 -46°,0.42

NS(=O)(=O)c1nc([N+](=O)[O-])cc(NCC(=O)O)c1CCO

conformer,shape,relative energy (kcal/mol)
1,H22-N1-S2-O3 -56°; N1-S2-C5-N6 -10°; N6-C7-N8-O9 179°; C11-C12-N13-C14 8°; C12-N13-C14-C15 171°; hydrogen bond O21-H···O4 1.95 Å,0.00
2,H22-N1-S2-O3 55°; N1-S2-C5-N6 10°; N6-C7-N8-O9 180°; C11-C12-N13-C14 -8°; C12-N13-C14-C15 -172°; hydrogen bond N13-H···O21 1.94 Å,0.12
3,H22-N1-S2-O3 -55°; N1-S2-C5-N6 -9°; N6-C7-N8-O9 -178°; C11-C12-N13-C14 3°; C12-N13-C14-C15 175°,2.02
4,H22-N1-S2-O3 47°; N1-S2-C5-N6 -7°; N6-C7-N8-O9 -179°; C11-C12-N13-C14 9°; C12-N13-C14-C15 174°; hydrogen bond O21-H···O3 1.95 Å,2.91
5,H22-N1-S2-O3 -153°; N1-S2-C5-N6 -93°; N6-C7-N8-O9 -172°; C11-C12-N13-C14 -4°; C12-N13-C14-C15 72°; hydrogen bond N13-H···O21 1.94 Å,7.45